# Calculated conformers (isolated molecules, atoms numbered as in the SMILES, hydrogens last, ±0.1 kcal/mol)

## NCCN(C=O)COc1ccccc1

{"conformer": "1", "shape": "H15-N1-C2-C3 -164°; N1-C2-C3-N4 -56°; C2-C3-N4-C5 97°; C3-N4-C5-O6 -180°; C3-N4-C7-O8 60°", "relative_energy_kcal_per_mol": 0.00}
{"conformer": "2", "shape": "H15-N1-C2-C3 66°; N1-C2-C3-N4 -53°; C2-C3-N4-C5 101°; C3-N4-C5-O6 3°; C3-N4-C7-O8 80°", "relative_energy_kcal_per_mol": 2.40}
{"conformer": "3", "shape": "H15-N1-C2-C3 -168°; N1-C2-C3-N4 -178°; C2-C3-N4-C5 89°; C3-N4-C5-O6 -179°; C3-N4-C7-O8 58°", "relative_energy_kcal_per_mol": 2.53}
{"conformer": "4", "shape": "H15-N1-C2-C3 -169°; N1-C2-C3-N4 -72°; C2-C3-N4-C5 -89°; C3-N4-C5-O6 0°; C3-N4-C7-O8 -92°", "relative_energy_kcal_per_mol": 2.91}
{"conformer": "5", "shape": "H15-N1-C2-C3 -166°; N1-C2-C3-N4 -56°; C2-C3-N4-C5 -84°; C3-N4-C5-O6 6°; C3-N4-C7-O8 76°", "relative_energy_kcal_per_mol": 3.10}

## C=CN1CC[C@@H](C#N)C1

{"conformer": "1", "shape": "C1-C2-N3-C4 12°", "relative_energy_kcal_per_mol": 0.00}
{"conformer": "2", "shape": "C1-C2-N3-C4 -158°", "relative_energy_kcal_per_mol": 0.37}
{"conformer": "3", "shape": "C1-C2-N3-C4 178°", "relative_energy_kcal_per_mol": 0.78}

## C[C@@H]1CCC=C[C@H]1Oc1ccccc1

{"conformer": "1", "shape": "C6-C7-O8-C9 -79°; C7-O8-C9-C10 2°", "relative_energy_kcal_per_mol": 0.00}
{"conformer": "2", "shape": "C6-C7-O8-C9 -158°; C7-O8-C9-C10 177°", "relative_energy_kcal_per_mol": 0.92}
{"conformer": "3", "shape": "C6-C7-O8-C9 -74°; C7-O8-C9-C10 176°", "relative_energy_kcal_per_mol": 1.42}
{"conformer": "4", "shape": "C6-C7-O8-C9 -102°; C7-O8-C9-C10 -48°", "relative_energy_kcal_per_mol": 2.00}
{"conformer": "5", "shape": "C6-C7-O8-C9 65°; C7-O8-C9-C10 171°", "relative_energy_kcal_per_mol": 2.25}

## O=C(O)[C@@H]1CN=NN1

{"conformer": "1", "shape": "O1-C2-O3-H9 0°; O1-C2-C4-C5 122°", "relative_energy_kcal_per_mol": 0.00}
{"conformer": "2", "shape": "O1-C2-O3-H9 0°; O1-C2-C4-C5 -43°", "relative_energy_kcal_per_mol": 1.00}
{"conformer": "3", "shape": "O1-C2-O3-H9 2°; O1-C2-C4-C5 8°", "relative_energy_kcal_per_mol": 2.26}
{"conformer": "4", "shape": "O1-C2-O3-H9 -176°; O1-C2-C4-C5 -87°", "relative_energy_kcal_per_mol": 2.55}
{"conformer": "5", "shape": "O1-C2-O3-H9 180°; O1-C2-C4-C5 116°", "relative_energy_kcal_per_mol": 5.63}

## C=C(/C=C\C#N)C(F)(F)F

{"conformer": "1", "shape": "C1-C2-C3-C4 -23°; C1-C2-C7-F8 1°", "relative_energy_kcal_per_mol": 0.00}
{"conformer": "2", "shape": "C1-C2-C3-C4 180°; C1-C2-C7-F8 120°", "relative_energy_kcal_per_mol": 2.42}

## O=[N+]([O-])CC#C[C@@H]1CO1

{"conformer": "1", "shape": "O1-N2-C4-C5 71°", "relative_energy_kcal_per_mol": 0.00}
{"conformer": "2", "shape": "O1-N2-C4-C5 93°", "relative_energy_kcal_per_mol": 0.04}
{"conformer": "3", "shape": "O1-N2-C4-C5 -92°", "relative_energy_kcal_per_mol": 0.36}